Reaction energies, computed (isolated molecules, 298.15 K, ±0.7 kcal/mol)

reaction	type	ΔH (kcal/mol)
CC#CCC(C(=O)O)N(C)C + ClCl (chlorine) = CC#CCC(Cl)(C(=O)O)N(C)C + Cl (hydrogen chloride)	chlorination of a saturated carbon	-27.8
CC#CCC(C(=O)O)N(C)C + C (methane) = C#CC (propyne) + CCC(C(=O)O)N(C)C	exchange of groups with methane	6.7
CC#CCC(C(=O)O)N(C)C + CO (methanol) = CC#CCC(C(=O)OC)N(C)C + O (water)	esterification with methanol	-3.5
CC#CCC(C(=O)O)N(C)C + CN (methylamine) = CC#CCC(C(=O)NC)N(C)C + O (water)	condensation of the acid with methylamine	-8.1
O=P(O)(O)Oc1cccc([SiH3])c1 + ClCl (chlorine) = O=P(O)(O)Oc1ccc(Cl)c([SiH3])c1 + Cl (hydrogen chloride)	chlorination of the aromatic ring	-30.1
O=P(O)(O)Oc1cccc([SiH3])c1 + O[N+](=O)[O-] (nitric acid) = O=[N+]([O-])c1ccc([SiH3])cc1OP(=O)(O)O + O (water)	nitration of the aromatic ring with nitric acid	-27.6
O=P(O)(O)Oc1cccc([SiH3])c1 + ClCl (chlorine) = O=P(O)(O)Oc1cc([SiH3])ccc1Cl + Cl (hydrogen chloride)	chlorination of the aromatic ring	-27.6
O=P(O)(O)Oc1cccc([SiH3])c1 + O (water) = O=P(O)(O)O (phosphoric acid) + Oc1cccc([SiH3])c1	hydrolysis of the phosphate	-1.1